Bond dissociation enthalpy by substituent, computed (isolated molecules, 298.15 K, ±0.02 eV)

substituent: molecule | product | bond dissociation enthalpy (eV)
- silyl: CSSC[SiH3] | [CH3] + [SiH3]CS[S] | 2.522
- methyl: CCSSC | CCS[S] + [CH3] | 2.530
- H: CSSC (dimethyl disulfide) | [CH3] + CS[S] | 2.531
- cyclobutyl: CSSCC1CCC1 | [CH3] + [S]SCC1CCC1 | 2.532
- propynyl: CC#CCSSC | CC#CCS[S] + [CH3] | 2.558
- dimethylamino: CSSCN(C)C | [CH3] + CN(C)CS[S] | 2.561
- 2-oxopropyl: CSSCCC(C)=O | [CH3] + CC(=O)CCS[S] | 2.576
- hydroxymethyl: CSSCCO | [CH3] + OCCS[S] | 2.579
- 4-aminophenyl: CSSCc1ccc(N)cc1 | [CH3] + Nc1ccc(CS[S])cc1 | 2.599
- phenyl: CSSCc1ccccc1 | [CH3] + [S]SCc1ccccc1 | 2.612
- formyl: CSSCC=O | [CH3] + O=CCS[S] | 2.622
- phenoxy: CSSCOc1ccccc1 | [CH3] + [S]SCOc1ccccc1 | 2.663

- cyclobutyl: CC#CC(=N)CC1CCC1 | CC#CC(=N)[CH]C1CCC1 + [H] | 3.850
- trifluoromethoxy: CC#CC(=N)COC(F)(F)F | CC#CC(=N)[CH]OC(F)(F)F + [H] | 3.889
- propargyl: C#CCCC(=N)C#CC | C#CC[CH]C(=N)C#CC + [H] | 3.896
- aminomethyl: CC#CC(=N)CCN | CC#CC(=N)[CH]CN + [H] | 3.978
- difluoromethyl: CC#CC(=N)CC(F)F | CC#CC(=N)[CH]C(F)F + [H] | 4.001
- H: CC#CC(C)=N | [CH2]C(=N)C#CC + [H] | 4.037

- chloro: O=C(CP(=O)(O)O)OCCl | O=[C]CP(=O)(O)O + [O]CCl | 4.250
- mercapto: O=C(CP(=O)(O)O)OCS | O=[C]CP(=O)(O)O + [O]CS | 4.403
- acetoxy: CC(=O)OCOC(=O)CP(=O)(O)O | CC(=O)OC[O] + O=[C]CP(=O)(O)O | 4.432
- amino: NCOC(=O)CP(=O)(O)O | NC[O] + O=[C]CP(=O)(O)O | 4.436
- tert-butyl: CC(C)(C)COC(=O)CP(=O)(O)O | CC(C)(C)C[O] + O=[C]CP(=O)(O)O | 4.458
- cyclopropyl: O=C(CP(=O)(O)O)OCC1CC1 | O=[C]CP(=O)(O)O + [O]CC1CC1 | 4.468
- vinyl: C=CCOC(=O)CP(=O)(O)O | C=CC[O] + O=[C]CP(=O)(O)O | 4.475
- H: COC(=O)CP(=O)(O)O | C[O] + O=[C]CP(=O)(O)O | 4.477